Computed geometry (gas phase, Å, at the energy minimum):

44
C12H23N7OS
C -2.038 -0.076 -4.858
C 0.314 3.991 1.783
N -3.186 0.638 -4.675
H -2.650 -0.701 0.119
C -0.219 -0.455 1.465
H 0.851 -3.542 0.635
C -0.153 2.662 1.818
S -0.076 -1.481 -1.070
H -2.790 0.982 -0.389
N -0.087 2.221 3.072
N -0.582 1.876 0.762
N 0.409 3.271 3.731
C -2.076 0.190 -0.143
H -0.777 -1.277 -3.832
H 2.408 -2.542 -1.144
C 1.463 -3.011 1.365
H 3.205 -1.000 -0.836
H -2.601 -1.327 -2.275
H -1.065 2.420 0.064
N -2.129 -0.450 -2.477
N -1.448 -0.536 -3.696
H 2.194 -0.792 2.800
H -3.482 1.184 -5.461
C -1.245 0.607 1.065
H -0.670 0.761 -1.692
H 0.413 4.671 0.957
C 1.960 -1.677 0.811
H -1.924 0.743 1.914
C 0.794 -0.764 0.370
H 0.294 -0.096 2.355
H 3.645 -1.544 2.149
H -0.759 -1.364 1.735
C 2.889 -1.938 -0.376
H 0.873 -2.875 2.271
H 3.114 0.021 1.529
H 3.780 -2.468 -0.038
C 2.768 -0.950 1.889
H 2.314 -3.645 1.616
H -3.419 0.935 -3.746
O -1.545 -0.311 -5.943
H 1.232 0.175 0.021
N 0.660 4.348 3.018
H 0.586 3.235 4.716
C -1.247 -0.109 -1.379

Structure: CC(C)(C)[C@@H]1C[C@@H](Nc2cn[nH]n2)C[C@H](NNC(N)=O)S1